# Reaction thermochemistry (computed, gas phase, 298.15 K, machine-learned potential, ±3 kJ/mol)

reaction: ΔH (kJ/mol) | ΔG (kJ/mol)
- CC(=O)c1ncccc1C=O + CO (methanol) = COC(C)(O)c1ncccc1C=O: -38.9 | 18.5
- CC(=O)c1ncccc1C=O + C#N (hydrogen cyanide) = CC(=O)c1ncccc1C(O)C#N: -58.0 | -8.2
- CC(=O)OCOC(=O)CN[N+](=O)[O-] + C (methane) = CC(=O)OCOC=O + CCN[N+](=O)[O-]: 32.7 | 19.1
- CC(=O)OCOC(=O)CN[N+](=O)[O-] + O (water) = CC(=O)OCO + O=C(O)CN[N+](=O)[O-]: -5.4 | -14.4
- Fc1cc2cccc(C3CC3)c2[nH]1 + ClCl (chlorine) = Fc1cc2c(Cl)ccc(C3CC3)c2[nH]1 + Cl (hydrogen chloride): -126.0 | -124.0
- Fc1cc2cccc(C3CC3)c2[nH]1 + ClCl (chlorine) = Fc1cc2cccc(C3CC3Cl)c2[nH]1 + Cl (hydrogen chloride): -121.2 | -118.8
- Nc1cc(N)cc(C=O)c1 + CO (methanol) = COC(O)c1cc(N)cc(N)c1: -31.7 | 21.3
- Nc1cc(N)cc(C=O)c1 + O[N+](=O)[O-] (nitric acid) = Nc1cc(N)c([N+](=O)[O-])c(C=O)c1 + O (water): -116.9 | -109.4
- C#CC1(C)CCC(C#N)CC1 + ClCl (chlorine) = C#CC1(C)CCC(C#N)CC1Cl + Cl (hydrogen chloride): -123.1 | -120.4
- C#CC1(C)CCC(C#N)CC1 + C (methane) = C#CC1(C)CCC(C)CC1 + C#N (hydrogen cyanide): 49.0 | 47.3
- O=C(CBr)c1cccc(-c2ccccc2)c1 + C (methane) = CCBr (bromoethane) + O=Cc1cccc(-c2ccccc2)c1: 21.4 | 9.9
- O=C(CBr)c1cccc(-c2ccccc2)c1 + ClCl (chlorine) = O=C(CBr)c1ccc(Cl)c(-c2ccccc2)c1 + Cl (hydrogen chloride): -115.1 | -112.6
- COC1CCN([N+](=O)[O-])C1 + ClCl (chlorine) = COC1CCN([N+](=O)[O-])C1Cl + Cl (hydrogen chloride): -124.3 | -124.4
- COC1CCN([N+](=O)[O-])C1 + ClCl (chlorine) = O=[N+]([O-])N1CCC(OCCl)C1 + Cl (hydrogen chloride): -132.6 | -129.0
- C=CCCC(C)C(=O)OC + C (methane) = C=CCCC + CCC(=O)OC: 16.9 | 4.4
- C=CCCC(C)C(=O)OC + ClCl (chlorine) = C=CCC(Cl)C(C)C(=O)OC + Cl (hydrogen chloride): -126.7 | -122.8
- CNC(=O)CP(=O)(O)O + O (water) = CN (methylamine) + O=C(O)CP(=O)(O)O: 41.4 | 38.0
- CNC(=O)CP(=O)(O)O + ClCl (chlorine) = O=C(CP(=O)(O)O)NCCl + Cl (hydrogen chloride): -117.3 | -112.3
- CC(=O)Nc1cnc(NC(C)=O)nc1 + ClCl (chlorine) = CC(=O)Nc1cnc(NC(=O)CCl)nc1 + Cl (hydrogen chloride): -99.7 | -95.4
- CC(=O)Nc1cnc(NC(C)=O)nc1 + O (water) = CC(=O)Nc1ncc(N)cn1 + CC(=O)O (acetic acid): 6.5 | -0.2
- CC(=O)OCC=Cc1cccc(Br)c1 + C (methane) = CC=Cc1cccc(Br)c1 + COC(C)=O (methyl acetate): 15.7 | 2.9
- CC(=O)OCC=Cc1cccc(Br)c1 + C=CC=C (1,3-butadiene) = CC(=O)OCC1CC=CCC1c1cccc(Br)c1: -164.5 | -98.4